Conformers (computed, isolated molecules, atoms numbered as in the SMILES, hydrogens last, ±0.4 kJ/mol):

**C=C[C@@H]1C=C[C@@H](Oc2ccccc2)C=C1**

conformer: shape | energy above the lowest (kJ/mol)
1: C1-C2-C3-C4 -118°; C5-C6-O7-C8 -159°; C6-O7-C8-C9 179° | 0.00
2: C1-C2-C3-C4 117°; C5-C6-O7-C8 -79°; C6-O7-C8-C9 -178° | 2.94
3: C1-C2-C3-C4 -117°; C5-C6-O7-C8 65°; C6-O7-C8-C9 179° | 4.67
4: C1-C2-C3-C4 -120°; C5-C6-O7-C8 -70°; C6-O7-C8-C9 -50° | 5.77
5: C1-C2-C3-C4 13°; C5-C6-O7-C8 65°; C6-O7-C8-C9 -1° | 7.38

**C=C[C@@H]1C=C[C@H](c2ccc(C(F)(F)F)cc2)C=C1**

1: C1-C2-C3-C4 -118°; C5-C6-C7-C8 -62°; C9-C10-C11-F12 151° | 0.00
2: C1-C2-C3-C4 9°; C5-C6-C7-C8 -65°; C9-C10-C11-F12 3° | 0.64

**C=C[C@@H]1C=C[C@@H](c2ccc(C(F)(F)F)cc2)C=C1**

1: C1-C2-C3-C4 -118°; C5-C6-C7-C8 62°; C9-C10-C11-F12 89° | 0.00
2: C1-C2-C3-C4 13°; C5-C6-C7-C8 -118°; C9-C10-C11-F12 31° | 3.17

**C=C[C@@H]1C=C[C@H](c2ccc(F)cc2)C=C1**

1: C1-C2-C3-C4 -118°; C5-C6-C7-C8 -63° | 0.00
2: C1-C2-C3-C4 9°; C5-C6-C7-C8 -65° | 0.64

**C=C[C@@H]1C=C[C@H](c2ccco2)C=C1**

1: C1-C2-C3-C4 -119°; C5-C6-C7-C8 118° | 0.00
2: C1-C2-C3-C4 112°; C5-C6-C7-C8 115° | 4.23

**C=C[C@@H]1C=C[C@@H](c2ccco2)C=C1**

1: C1-C2-C3-C4 -118°; C5-C6-C7-C8 -118° | 0.00
2: C1-C2-C3-C4 -118°; C5-C6-C7-C8 62° | 1.51
3: C1-C2-C3-C4 113°; C5-C6-C7-C8 -117° | 3.03
4: C1-C2-C3-C4 13°; C5-C6-C7-C8 63° | 4.69